**Isomers, computed (isolated molecules, 298.15 K)**

**C8H14N2O (±0.9 kJ/mol)**

isomer,relative enthalpy (kJ/mol)
C=C[C@H](N/C=C/C=O)N(C)C,22.5
C=C[C@H](N/C=C\C=O)N(C)C,0.0

**C9H15BrO2 (±0.9 kJ/mol)**

isomer,relative enthalpy (kJ/mol)
CO[C@H]1C[C@H](/C=C\Br)[C@@H](OC)C1,3.2
CO[C@H]1C[C@H](/C=C/Br)[C@@H](OC)C1,2.8
CO[C@H]1C[C@@H](/C=C/Br)[C@@H](OC)C1,3.9
CO[C@H]1C[C@H](/C=C/Br)[C@H](OC)C1,0.0

**C15H24F2N2O2 (±1.3 kJ/mol)**

isomer,relative enthalpy (kJ/mol)
O=C(OC1NCCCN1)[C@]12CCCC[C@H]1[C@H](C(F)F)CC2,0.0
O=C(OC1NCCCN1)[C@]12CCCC[C@H]1[C@@H](C(F)F)CC2,27.8
O=C(OC1NCCCN1)[C@]12CCCC[C@@H]1[C@H](C(F)F)CC2,30.1
O=C(OC1NCCCN1)[C@]12CCCC[C@@H]1[C@@H](C(F)F)CC2,11.4

**C9H7BrF2 (±2 kJ/mol)**

isomer,relative enthalpy (kJ/mol)
C=Cc1cccc(C(F)F)c1Br,6.3
FC(F)c1cccc(/C=C/Br)c1,0.0

**C6H9BrOS (±0.8 kJ/mol)**

isomer,relative enthalpy (kJ/mol)
O=C1CC[C@H](Br)C[C@H]1S,0.0
O=C1CC[C@H](Br)C[C@@H]1S,3.8

**C6H10O3S (±0.8 kJ/mol)**

isomer,relative enthalpy (kJ/mol)
C=C[C@H](C(=O)OC)[S@](C)=O,0.7
C=C[C@H](C(=O)OC)[S@@](C)=O,0.0